## Calculated enthalpies of isomers (isolated molecules, 298.15 K)

### C10H20N4O5S (±0.3 kcal/mol)

| isomer | enthalpy above the lowest of these (kcal/mol) |
| --- | --- |
| CN[C@]12CCC[C@@](NO)(S(N)(=O)=O)[C@@H]1O[C@H](/C=N/O)C2 | 0.0 |
| CN[C@]12CCC[C@](NO)(S(N)(=O)=O)[C@H]1O[C@H](/C=N/O)C2 | 1.7 |
| CN[C@]12CCC[C@](NO)(S(N)(=O)=O)[C@H]1O[C@H](/C=N\O)C2 | 1.8 |
| CN[C@]12CCC[C@](NO)(S(N)(=O)=O)[C@H]1O[C@@H](/C=N\O)C2 | 2.7 |

### C5H6FNO3 (±0.2 kcal/mol)

| isomer | enthalpy above the lowest of these (kcal/mol) |
| --- | --- |
| CC(=O)O[C@H]1C(=O)N[C@@H]1F | 0.0 |
| CC(=O)O[C@H]1C(=O)N[C@H]1F | 0.4 |

### C9H12O3S (±0.2 kcal/mol)

| isomer | enthalpy above the lowest of these (kcal/mol) |
| --- | --- |
| C=C[C@H](C#CC)O/C=C/S(C)(=O)=O | 0.0 |
| C=C[C@H](C#CC)O/C=C\S(C)(=O)=O | 3.2 |

### C11H15N7O4 (±0.9 kcal/mol)

| isomer | enthalpy above the lowest of these (kcal/mol) |
| --- | --- |
| CCN(C)c1nnc(C[C@](N)(O)c2cnno2)c(C(=O)O)n1 | 0.0 |
| O=CCN[C@H]1CCCN[C@@]1(C(=O)Nc1cnnnc1)[N+](=O)[O-] | 57.9 |

### C4H8BClO2 (±0.4 kcal/mol)

| isomer | enthalpy above the lowest of these (kcal/mol) |
| --- | --- |
| OB(O)/C=C/CCCl | 0.0 |
| COC(=O)CBCCl | 67.0 |
| COC(=O)BCCCl | 73.6 |

### C12H21NO (±0.2 kcal/mol)

| isomer | enthalpy above the lowest of these (kcal/mol) |
| --- | --- |
| C1CCC(O[C@H]2NCC[C@@H]3CC[C@@H]32)C1 | 0.0 |
| C1CCC(O[C@H]2NCC[C@H]3CC[C@H]32)C1 | 0.7 |
| C1CCC(O[C@H]2NCC[C@@H]3CC[C@H]32)C1 | 6.5 |
| C1CCC(O[C@H]2NCC[C@H]3CC[C@@H]32)C1 | 8.2 |